# Conformers of CN(C)[C@]12O[C@@]1(OCN1CCCCC1)C[C@H]2F (computed, isolated molecules, atoms numbered as in the SMILES, hydrogens last, ±0.004 eV)

conformer	shape	relative energy (eV)
1	C1-N2-C4-O5 51°; O5-C6-O7-C8 77°; C6-O7-C8-N9 -164°; O7-C8-N9-C10 -164°; C8 on N9 equatorial	0.000
2	C1-N2-C4-O5 51°; O5-C6-O7-C8 71°; C6-O7-C8-N9 169°; O7-C8-N9-C10 -72°; C8 on N9 equatorial	0.004
3	C1-N2-C4-O5 -76°; O5-C6-O7-C8 63°; C6-O7-C8-N9 65°; O7-C8-N9-C10 79°; C8 on N9 axial	0.017
4	C1-N2-C4-O5 155°; O5-C6-O7-C8 63°; C6-O7-C8-N9 -123°; O7-C8-N9-C10 -69°; C8 on N9 axial	0.101